## Torsional energies (calculated, gas phase, the rest relaxed at each angle, atoms numbered as in the SMILES, hydrogens last, from a machine-learned potential, ±0.4 kJ/mol)

### CC(=O)ON1C(=O)CC(=O)NC1=O

C1-C2-O4-N5 angle (degrees),relative energy (kJ/mol)
0,27.7
15,28.6
30,32.9
45,41.1
60,52.9
75,62.2
90,65.7
105,58.4
120,40.9
135,22.2
150,9.4
165,2.0
180,0.0
195,2.0
210,9.4
225,22.2
240,40.9
255,58.4
270,65.7
285,62.2
300,52.9
315,41.1
330,32.9
345,28.6

### CS(=O)(=O)[C@@H]1C[C@@H]1C(F)F

C1-S2-C5-C6 angle (degrees),relative energy (kJ/mol)
0,30.2
15,34.5
30,37.5
45,36.0
60,36.1
75,36.9
90,34.6
105,25.3
120,12.5
135,3.0
150,0.0
165,3.5
180,11.0
195,18.9
210,24.0
225,22.7
240,16.9
255,12.0
270,9.2
285,9.5
300,13.2
315,19.5
330,25.4
345,28.4

### Oc1ccncn1

H8-O1-C2-C3 angle (degrees),relative energy (kJ/mol)
0,20.4
15,21.8
30,25.8
45,31.4
60,37.0
75,40.9
90,41.1
105,37.0
120,29.0
135,18.9
150,9.3
165,2.5
180,0.0
195,2.5
210,9.3
225,18.9
240,29.0
255,37.0
270,41.1
285,40.9
300,37.0
315,31.4
330,25.8
345,21.8